Vibrations, computed (gas phase, harmonic):

**Nc1ccc([C@H]2CC[C@H](OC(F)(F)F)CC2)cc1, C13H16F3NO**

Harmonic vibrations (cm^-1): 25, 34, 39, 53, 78, 119, 174, 186, 225, 234, 270, 290, 293, 367, 389, 394, 416, 438, 448, 476, 485, 507, 542, 575, 631, 638, 652, 662, 681, 742, 788, 800, 829, 830, 843, 869, 886, 914, 922, 948, 969, 989, 1002, 1033, 1046, 1073, 1080, 1089, 1122, 1139, 1148, 1174, 1180, 1200, 1226, 1242, 1254, 1278, 1289, 1305, 1315, 1327, 1330, 1341, 1353, 1360, 1366, 1377, 1397, 1405, 1432, 1472, 1487, 1494, 1498, 1512, 1559, 1632, 1658, 1675, 3004, 3023, 3029, 3038, 3039, 3058, 3084, 3086, 3097, 3105, 3163, 3164, 3179, 3182, 3565, 3667
Zero-point energy: 729.8 kJ/mol
Entropy at 298.15 K (vibrations below 60 cm^-1 counted as 60): 535.8 J/(mol K)
Rotational constants (GHz): 1.556, 0.136, 0.134

**Nc1ccc([C@H]2CC[C@@H]([N+](=O)[O-])CC2)cc1, C12H16N2O2**

Harmonic vibrations (cm^-1): 19, 32, 46, 73, 136, 179, 200, 232, 266, 286, 337, 376, 389, 390, 415, 422, 470, 507, 538, 552, 575, 614, 642, 652, 741, 758, 789, 814, 829, 838, 850, 854, 887, 925, 929, 942, 954, 971, 1019, 1034, 1058, 1089, 1091, 1106, 1125, 1145, 1191, 1200, 1217, 1220, 1253, 1292, 1304, 1312, 1332, 1341, 1355, 1360, 1373, 1375, 1381, 1394, 1404, 1412, 1472, 1475, 1490, 1493, 1505, 1559, 1601, 1633, 1657, 1675, 2998, 3029, 3038, 3047, 3050, 3084, 3088, 3097, 3117, 3124, 3162, 3165, 3179, 3182, 3565, 3667
Zero-point energy: 711.6 kJ/mol
Entropy at 298.15 K (vibrations below 60 cm^-1 counted as 60): 494.7 J/(mol K)
Rotational constants (GHz): 1.356, 0.244, 0.233

**Nc1ccc([C@H]2CC[C@H]([SiH3])CC2)cc1, C12H19NSi**

Harmonic vibrations (cm^-1): 34, 46, 65, 133, 143, 152, 213, 218, 234, 256, 262, 354, 392, 394, 416, 416, 454, 479, 539, 575, 600, 641, 650, 652, 743, 759, 796, 810, 829, 836, 846, 877, 906, 916, 942, 946, 963, 963, 970, 975, 1018, 1034, 1045, 1073, 1084, 1106, 1115, 1144, 1154, 1197, 1200, 1238, 1243, 1264, 1302, 1305, 1308, 1316, 1335, 1353, 1360, 1371, 1377, 1387, 1403, 1472, 1483, 1488, 1492, 1500, 1558, 1633, 1657, 1675, 2235, 2239, 2240, 2989, 3002, 3005, 3010, 3019, 3023, 3061, 3063, 3072, 3075, 3162, 3165, 3179, 3182, 3563, 3664
Zero-point energy: 741.9 kJ/mol
Entropy at 298.15 K (vibrations below 60 cm^-1 counted as 60): 492.1 J/(mol K)
Rotational constants (GHz): 2.356, 0.222, 0.221

**O=C(O)[C@H]1CC[C@H](C2CCC2)CC1, C11H18O2**

Harmonic vibrations (cm^-1): 32, 51, 76, 111, 129, 188, 202, 232, 239, 331, 380, 400, 426, 460, 495, 506, 599, 643, 666, 745, 783, 788, 803, 832, 895, 909, 915, 934, 939, 956, 984, 986, 1026, 1053, 1056, 1078, 1083, 1126, 1137, 1151, 1181, 1201, 1208, 1230, 1245, 1258, 1262, 1263, 1275, 1289, 1290, 1308, 1319, 1324, 1338, 1371, 1379, 1384, 1385, 1418, 1428, 1482, 1486, 1489, 1492, 1497, 1507, 1517, 1811, 2978, 3006, 3010, 3024, 3026, 3036, 3046, 3046, 3051, 3067, 3068, 3071, 3092, 3095, 3110, 3113, 3130, 3768
Zero-point energy: 728.0 kJ/mol
Entropy at 298.15 K (vibrations below 60 cm^-1 counted as 60): 463.8 J/(mol K)
Rotational constants (GHz): 2.431, 0.336, 0.311

**O=C(O)[C@H]1CC[C@H](Oc2ccccc2)CC1, C13H16O3**

Harmonic vibrations (cm^-1): 29, 30, 46, 80, 121, 162, 207, 228, 244, 254, 328, 345, 397, 420, 449, 470, 496, 516, 578, 596, 602, 625, 661, 704, 745, 764, 804, 812, 834, 838, 896, 900, 920, 938, 978, 996, 996, 1010, 1017, 1046, 1052, 1077, 1095, 1109, 1127, 1139, 1161, 1170, 1193, 1200, 1244, 1266, 1277, 1288, 1306, 1325, 1331, 1342, 1350, 1360, 1374, 1380, 1400, 1418, 1430, 1490, 1491, 1496, 1504, 1514, 1532, 1635, 1652, 1813, 3009, 3025, 3037, 3041, 3043, 3050, 3097, 3100, 3101, 3104, 3183, 3190, 3205, 3212, 3219, 3770
Zero-point energy: 711.8 kJ/mol
Entropy at 298.15 K (vibrations below 60 cm^-1 counted as 60): 494.3 J/(mol K)
Rotational constants (GHz): 1.770, 0.208, 0.194